# Calculated geometry of c1cc(CN[C@H]2CC[C@@H]3CCC[C@H]3C2)ccn1, C15H22N2 (gas phase, Å, at the energy minimum)

39
c1cc(CN[C@H]2CC[C@@H]3CCC[C@H]3C2)ccn1
C 0.56 3.24 3.28
C 0.40 3.19 1.90
C 1.40 2.62 1.13
C 1.29 2.55 -0.37
N -0.05 2.14 -0.78
C -0.41 0.76 -0.45
C -1.88 0.55 -0.78
C -2.37 -0.85 -0.42
C -1.49 -1.89 -1.10
C -1.71 -3.36 -0.77
C -0.38 -4.05 -1.17
C 0.65 -2.90 -1.35
C -0.02 -1.69 -0.72
C 0.47 -0.31 -1.11
C 2.52 2.13 1.79
C 2.59 2.23 3.18
N 1.63 2.77 3.93
H -0.21 3.68 3.90
H -0.50 3.57 1.44
H 2.09 1.90 -0.76
H 1.46 3.55 -0.78
H -0.17 2.29 -1.77
H -0.29 0.66 0.64
H -2.02 0.72 -1.85
H -2.46 1.31 -0.26
H -3.41 -0.97 -0.71
H -2.32 -1.00 0.66
H -1.56 -1.75 -2.18
H -2.57 -3.79 -1.28
H -1.88 -3.46 0.30
H -0.49 -4.62 -2.09
H -0.05 -4.74 -0.40
H 0.82 -2.71 -2.41
H 1.62 -3.13 -0.91
H 0.05 -1.78 0.37
H 1.52 -0.18 -0.83
H 0.41 -0.19 -2.20
H 3.33 1.66 1.24
H 3.45 1.84 3.71

Rotational constants (GHz): 0.896, 0.229, 0.218